**Tautomeric equilibria, calculated (gas phase, 298.15 K, ±0.6 kcal/mol)**

tautomer A	tautomer B	ΔH (A to B) (kcal/mol)	ΔG (A to B) (kcal/mol)
OC1=C(Br)CC(F)O1	O=C1OC(F)CC1Br	-21.9	-21.6
CC(=O)N=C(N)C(O)NCC(C)(C)C	CC(=O)NC(N)C(=O)NCC(C)(C)C	-17.8	-18.2
C=C(O)NC(=N)C(O)NCC(C)(C)C	CC(=O)NC(N)C(=O)NCC(C)(C)C	-40.8	-41.5
CC(O)=NC(N)=C(O)NCC(C)(C)C	CC(=O)NC(N)C(=O)NCC(C)(C)C	-35.9	-36.4
CC(O)=NC(N)C(O)=NCC(C)(C)C	CC(=O)NC(N)C(=O)NCC(C)(C)C	-23.0	-24.0
C=C(O)Oc1ncc(C(C)=O)cn1	CC(=O)Oc1ncc(C(C)=O)cn1	-20.7	-21.9
C=C(O)c1cnc(OC(C)=O)nc1	CC(=O)Oc1ncc(C(C)=O)cn1	-11.2	-11.5
C=C(O)Oc1ncc(C(=C)O)cn1	CC(=O)Oc1ncc(C(C)=O)cn1	-33.2	-34.6
C=C(O)NCOCCl	CC(=O)NCOCCl	-23.2	-23.3
CC(O)=NCOCCl	CC(=O)NCOCCl	-13.1	-13.0
N=C(O)C1CCCC1CN	NCC1CCCC1C(N)=O	-15.0	-14.6
NCC1CCCC1=C(N)O	NCC1CCCC1C(N)=O	-20.1	-20.4
CC(C)CC(C)OC(O)=CCF	CC(C)CC(C)OC(=O)CCF	-25.3	-25.2
O=C1OC(O)=CC1Cc1ccccc1	O=C1CC(Cc2ccccc2)C(=O)O1	-21.1	-20.7
O=C1CC(Cc2ccccc2)=C(O)O1	O=C1CC(Cc2ccccc2)C(=O)O1	-20.3	-19.8
Oc1cc(Cc2ccccc2)c(O)o1	O=C1CC(Cc2ccccc2)C(=O)O1	-35.6	-34.3
N#Cc1cccc(OC=C(N)O)c1	N#Cc1cccc(OCC(N)=O)c1	-23.2	-23.0
N#Cc1cccc(OCC(=N)O)c1	N#Cc1cccc(OCC(N)=O)c1	-12.0	-12.0